Isomers, calculated (isolated molecules, 298.15 K)

C4H4F2O4 (±0.5 kcal/mol):

isomer	relative enthalpy (kcal/mol)
O=C(O)C(C(=O)O)C(F)F	0.0
O=C(O)CC(=O)OC(F)F	1.4

C6H8BrNO (±0.19 kcal/mol):

isomer	relative enthalpy (kcal/mol)
N#C[C@@H](Br)CC[C@H]1CO1	0.0
N#C[C@@H](Br)CC[C@@H]1CO1	0.3

C12H13NO2 (±0.7 kcal/mol):

isomer	relative enthalpy (kcal/mol)
O=C(O)C/C=C/[C@@H]1C[C@H]1c1ccncc1	0.0
NC(=O)/C(=C/Oc1ccccc1)C1CC1	4.9
O=[N+]([O-])c1ccc([C@H]2[C@@H]3CCC[C@@H]32)cc1	53.4
Cc1ccc([C@@H]2C[C@H]2/C=C/[N+](=O)[O-])cc1	67.9
Cc1ccc(/C(=C/[N+](=O)[O-])C2CC2)cc1	70.5